Computed enthalpies of isomers (isolated molecules, 298.15 K)

**C7H16BrN (±1.7 kJ/mol)**

isomer	relative enthalpy (kJ/mol)
CC(C)(C)[C@H](Br)CCN	0
CC(C)(C)C[C@H](N)CBr	2
CC[C@H](Br)CCN(C)C	51
CN(C)CCCCCBr	66

**C11H12S (±0.9 kJ/mol)**

isomer	relative enthalpy (kJ/mol)
C=C(C)/C=C/C=C/c1cccs1	0
C=C(C)/C=C/C=C\c1cccs1	12
C=C(C)/C=C\C=C\c1cccs1	16
C=C(C)/C=C\C=C/c1cccs1	28

**C19H20OS (±4 kJ/mol)**

isomer	relative enthalpy (kJ/mol)
C=Cc1ccc2c(C(=O)[C@H]3CCCCSC3)cccc2c1	0
C=Cc1cccc(Cc2cc(/C=C\SC)c(C)cc2O)c1	41

**C18H21N5Si (±1.4 kJ/mol)**

isomer	relative enthalpy (kJ/mol)
C[Si](C)(C)c1nncnc1C#C[C@H]1CC[C@H]2c3ncncc3[C@H]2C1	0
C[Si](C)(C)c1nncnc1C#C[C@H]1CC[C@@H]2c3ncncc3[C@@H]2C1	4
C[Si](C)(C)c1nncnc1C#C[C@H]1CC[C@@H]2c3ncncc3[C@H]2C1	50
C[Si](C)(C)c1nncnc1C#C[C@H]1CC[C@H]2c3ncncc3[C@@H]2C1	64

**C9H12O4 (±1 kJ/mol)**

isomer	relative enthalpy (kJ/mol)
C=C(C)C(=O)/C=C/[C@H](O)C(=O)OC	0
C=C(C)C(=O)/C=C\[C@H](O)C(=O)OC	13

**C6H10N2O2 (±1.9 kJ/mol)**

isomer	relative enthalpy (kJ/mol)
CC(=O)N/C=C\C(=O)CN	0
CC(=O)C/N=C/CC(N)=O	12
NC/C=C/C(=O)CC(N)=O	26
CC(=O)/C=N/CNC(C)=O	36
O=[N+]([O-])[C@H]1N[C@@H]2CCC[C@@H]21	332

**C14H26BClN2O3S2 (±1.4 kJ/mol)**

isomer	relative enthalpy (kJ/mol)
CS[C@H]1[C@](C)(Cl)[C@@H](N(C)CB(O)O)[C@]1(N)C(=O)[C@@H]1CCCSC1	0
CS[C@H]1[C@@](C)(Cl)[C@@H](N(C)CB(O)O)[C@]1(N)C(=O)[C@H]1CCCSC1	4
CS[C@H]1[C@@](C)(Cl)[C@H](N(C)CB(O)O)[C@]1(N)C(=O)[C@H]1CCCSC1	22
CS[C@H]1[C@](C)(Cl)[C@@H](N(C)CB(O)O)[C@@]1(N)C(=O)[C@H]1CCCSC1	46

**C8H15N (±0.8 kJ/mol)**

isomer	relative enthalpy (kJ/mol)
C=CCC/C(CC)=N/C	0
C=CCC/C(CC)=N\C	0